Vibrations, calculated (gas phase, harmonic)

O=C(C[C@@H]1CN[C@H]2CCS[C@@H]2C1)c1cnc2ccncc2c1, C17H19N3OS

Frequencies (harmonic, cm-1): 20, 24, 34, 76, 83, 93, 126, 165, 171, 183, 196, 234, 262, 290, 333, 351, 362, 394, 411, 436, 450, 463, 483, 486, 500, 522, 536, 582, 600, 629, 647, 665, 695, 763, 779, 798, 808, 826, 843, 852, 868, 887, 899, 912, 929, 952, 964, 970, 991, 995, 1001, 1012, 1018, 1045, 1048, 1066, 1092, 1110, 1118, 1157, 1160, 1170, 1175, 1190, 1196, 1219, 1232, 1236, 1250, 1259, 1285, 1293, 1303, 1311, 1317, 1327, 1346, 1359, 1369, 1380, 1384, 1401, 1405, 1416, 1423, 1450, 1457, 1460, 1480, 1493, 1494, 1506, 1509, 1525, 1611, 1633, 1662, 1744, 2906, 2913, 3014, 3016, 3045, 3049, 3051, 3062, 3073, 3077, 3099, 3110, 3132, 3146, 3185, 3191, 3191, 3218, 3527
Zero-point energy: 889.1 kJ/mol
Entropy at 298.15 K (vibrations below 60 cm^-1 counted as 60): 578.3 J/(mol K)
Rotational constants (GHz): 0.818, 0.086, 0.080

C=C/C(O)=C\C(=O)CC1CCC1, C10H14O2

Frequencies (harmonic, cm-1): 28, 38, 79, 87, 116, 158, 179, 209, 246, 307, 341, 399, 416, 442, 469, 566, 584, 645, 733, 768, 771, 799, 819, 836, 891, 914, 937, 957, 964, 966, 990, 1042, 1044, 1058, 1107, 1126, 1155, 1203, 1220, 1230, 1255, 1258, 1268, 1276, 1292, 1302, 1318, 1354, 1410, 1418, 1455, 1484, 1489, 1490, 1518, 1615, 1686, 1736, 3009, 3045, 3048, 3050, 3068, 3076, 3110, 3124, 3137, 3141, 3164, 3235, 3261, 3825
Zero-point energy: 578.8 kJ/mol
Entropy at 298.15 K (vibrations below 60 cm^-1 counted as 60): 465.8 J/(mol K)
Rotational constants (GHz): 2.820, 0.357, 0.328

C[P@@](CBr)[C@@H]1Cc2cnc(CO)cc2[C@@H]1/C=N/O, C12H16BrN2O2P

Frequencies (harmonic, cm-1): 26, 36, 43, 50, 54, 93, 93, 132, 140, 180, 191, 201, 208, 220, 252, 271, 293, 315, 332, 352, 404, 425, 434, 451, 466, 515, 572, 610, 622, 646, 673, 694, 734, 760, 764, 779, 786, 852, 886, 902, 913, 935, 936, 941, 974, 983, 987, 1041, 1060, 1098, 1115, 1125, 1146, 1170, 1193, 1212, 1222, 1242, 1252, 1266, 1274, 1279, 1297, 1301, 1324, 1328, 1340, 1352, 1410, 1432, 1443, 1473, 1475, 1482, 1493, 1513, 1524, 1614, 1660, 1694, 3010, 3016, 3032, 3037, 3044, 3086, 3091, 3092, 3121, 3124, 3128, 3158, 3174, 3179, 3683, 3842
Zero-point energy: 704.6 kJ/mol
Entropy at 298.15 K (vibrations below 60 cm^-1 counted as 60): 599.6 J/(mol K)
Rotational constants (GHz): 0.420, 0.156, 0.122

C[P@@](CBr)[C@@H]1Cc2cnc(CO)cc2[C@@H]1/C=N\O, C12H16BrN2O2P

Frequencies (harmonic, cm-1): 25, 34, 43, 45, 57, 96, 100, 130, 137, 158, 193, 202, 210, 221, 246, 278, 303, 309, 346, 386, 428, 433, 439, 466, 508, 574, 587, 635, 639, 648, 679, 694, 735, 756, 765, 780, 785, 859, 882, 898, 904, 913, 919, 936, 953, 962, 981, 1041, 1058, 1092, 1104, 1124, 1145, 1168, 1192, 1212, 1221, 1242, 1256, 1267, 1277, 1290, 1298, 1322, 1329, 1336, 1340, 1353, 1401, 1410, 1433, 1474, 1477, 1482, 1493, 1513, 1524, 1614, 1659, 1702, 3009, 3016, 3031, 3036, 3046, 3091, 3092, 3124, 3127, 3129, 3159, 3171, 3174, 3180, 3684, 3842
Zero-point energy: 706.0 kJ/mol
Entropy at 298.15 K (vibrations below 60 cm^-1 counted as 60): 596.4 J/(mol K)
Rotational constants (GHz): 0.456, 0.155, 0.126

C[P@@](CBr)[C@@H]1Cc2cnc(CO)cc2[C@H]1/C=N\O, C12H16BrN2O2P

Frequencies (harmonic, cm-1): 19, 32, 38, 45, 57, 98, 106, 126, 139, 168, 198, 205, 214, 220, 255, 268, 298, 313, 365, 395, 423, 429, 457, 467, 518, 553, 568, 584, 644, 649, 686, 696, 733, 747, 765, 782, 798, 855, 890, 900, 903, 914, 922, 934, 950, 964, 1030, 1041, 1054, 1096, 1114, 1122, 1146, 1176, 1192, 1202, 1216, 1238, 1255, 1266, 1278, 1297, 1306, 1326, 1331, 1338, 1341, 1348, 1402, 1408, 1433, 1471, 1474, 1482, 1492, 1514, 1524, 1615, 1659, 1709, 3009, 3015, 3031, 3035, 3037, 3069, 3091, 3094, 3124, 3138, 3159, 3162, 3175, 3178, 3683, 3841
Zero-point energy: 705.9 kJ/mol
Entropy at 298.15 K (vibrations below 60 cm^-1 counted as 60): 594.8 J/(mol K)
Rotational constants (GHz): 0.469, 0.154, 0.126

CSc1cccc2ccncc12, C10H9NS

Frequencies (harmonic, cm-1): 73, 94, 151, 160, 183, 224, 279, 388, 415, 426, 473, 527, 537, 564, 660, 700, 726, 764, 808, 814, 849, 854, 929, 960, 979, 988, 992, 998, 1002, 1061, 1073, 1160, 1192, 1230, 1239, 1289, 1335, 1356, 1397, 1412, 1458, 1469, 1473, 1492, 1527, 1602, 1627, 1660, 3049, 3144, 3149, 3172, 3180, 3183, 3195, 3198, 3207
Zero-point energy: 430.9 kJ/mol
Entropy at 298.15 K (vibrations below 60 cm^-1 counted as 60): 415.2 J/(mol K)
Rotational constants (GHz): 1.262, 0.765, 0.509